Geometry and vibrations of C=C=CCOC(C)=O, C6H8O2, computed (gas phase, Å, at the energy minimum)

16
C=C=CCOC(C)=O C6H8O2
H -1.47 -3.42 -2.41
O -0.26 0.58 0.94
H 2.08 1.11 2.14
C -0.50 -1.88 -1.42
C 1.37 1.91 1.97
H -1.44 1.09 -0.68
C 0.58 1.60 0.73
H -1.86 -0.40 0.20
C -0.77 -3.13 -1.64
C -0.25 -0.61 -1.18
C -1.05 0.19 -0.21
H 0.71 1.97 2.83
H 1.90 2.85 1.83
H -0.29 -3.91 -1.07
O 0.69 2.17 -0.33
H 0.55 -0.11 -1.71

Vibrational wavenumbers, cm⁻¹: 46, 53, 81, 116, 180, 292, 334, 346, 436, 545, 585, 610, 690, 856, 865, 891, 949, 1000, 1018, 1064, 1073, 1088, 1147, 1272, 1305, 1356, 1403, 1421, 1480, 1482, 1488, 1491, 1797, 2022, 3067, 3084, 3143, 3143, 3156, 3180, 3183, 3230
Zero-point energy: 3.469 eV
Entropy at 298.15 K (vibrations below 60 cm^-1 counted as 60): 396.1 J/(mol K)
Rotational constants (GHz): 5.809, 0.923, 0.886